# Calculated vibrations of CC(C)CC#N, C5H9N (isolated molecules, harmonic)

Vibrational wavenumbers, cm⁻¹: 90, 150, 233, 261, 346, 350, 379, 410, 618, 798, 896, 907, 943, 984, 994, 1118, 1141, 1217, 1262, 1322, 1372, 1381, 1415, 1432, 1477, 1495, 1504, 1516, 1518, 2295, 3034, 3036, 3041, 3062, 3106, 3110, 3113, 3117, 3121
Zero-point energy: 82.3 kcal/mol
Entropy at 298.15 K (vibrations below 60 cm^-1 counted as 60): 341.7 J/(mol K)
Rotational constants (GHz): 5.330, 2.481, 2.299